Acidities (computed, isolated molecules, 298.15 K, from a machine-learned potential, ±0.02 eV):

**CC(CC=O)S(C)(=O)=O**

ion formed               atom  deprotonation enthalpy (eV)
CC([CH-]C=O)S(C)(=O)=O   C     14.851
C[C-](CC=O)S(C)(=O)=O    C     15.649
[CH2-]S(=O)(=O)C(C)CC=O  C     15.657

**CC(CC=O)[N+](=O)[O-]**

ion formed                atom  deprotonation enthalpy (eV)
C[C-](CC=O)[N+](=O)[O-]   C     15.051
CC([CH-]C=O)[N+](=O)[O-]  C     15.082

**CC(CC=O)[Si](C)(C)C**

ion formed               atom  deprotonation enthalpy (eV)
CC([CH-]C=O)[Si](C)(C)C  C     15.556

**CC(CC=O)c1ccc(C(F)(F)F)cc1**

ion formed                      atom  deprotonation enthalpy (eV)
CC([CH-]C=O)c1ccc(C(F)(F)F)cc1  C     15.257

**CC(CC=O)c1ccc(F)cc1**

ion formed               atom  deprotonation enthalpy (eV)
CC([CH-]C=O)c1ccc(F)cc1  C     15.413

**CC(CC=O)c1ccccc1**

ion formed            atom  deprotonation enthalpy (eV)
CC([CH-]C=O)c1ccccc1  C     15.533